# Proton affinity by substituent, calculated (isolated molecules, 298.15 K, ±2 kJ/mol)

substituent	molecule	product	proton affinity (kJ/mol)
cyano	N#CCOC(=O)C(N)C(F)(F)F	N#CCOC(=[OH+])C(N)C(F)(F)F	794
trifluoromethyl	NC(C(=O)OCC(F)(F)F)C(F)(F)F	NC(C(=[OH+])OCC(F)(F)F)C(F)(F)F	803
bromo	NC(C(=O)OCBr)C(F)(F)F	NC(C(=[OH+])OCBr)C(F)(F)F	812
cyclopropyl	NC(C(=O)OCC1CC1)C(F)(F)F	NC(C(=[OH+])OCC1CC1)C(F)(F)F	814
methylsulfonyl	CS(=O)(=O)COC(=O)C(N)C(F)(F)F	CS(=O)(=O)COC(=[OH+])C(N)C(F)(F)F	820
hydroxy	NC(C(=O)OCO)C(F)(F)F	NC(C(=[OH+])OCO)C(F)(F)F	827
mercapto	NC(C(=O)OCS)C(F)(F)F	NC(C(=[OH+])OCS)C(F)(F)F	829
H	COC(=O)C(N)C(F)(F)F	COC(=[OH+])C(N)C(F)(F)F	831
carboxy	NC(C(=O)OCC(=O)O)C(F)(F)F	NC(C(=[OH+])OCC(=O)O)C(F)(F)F	833
methylthio	CSCOC(=O)C(N)C(F)(F)F	CSCOC(=[OH+])C(N)C(F)(F)F	843
methyl	CCOC(=O)C(N)C(F)(F)F	CCOC(=[OH+])C(N)C(F)(F)F	843
methoxycarbonyl	COC(=O)COC(=O)C(N)C(F)(F)F	COC(=O)COC(=[OH+])C(N)C(F)(F)F	844
ethyl	CCCOC(=O)C(N)C(F)(F)F	CCCOC(=[OH+])C(N)C(F)(F)F	846
methoxy	COCOC(=O)C(N)C(F)(F)F	COCOC(=[OH+])C(N)C(F)(F)F	847
acetyl	CC(=O)COC(=O)C(N)C(F)(F)F	CC(=O)COC(=[OH+])C(N)C(F)(F)F	848
isopropyl	CC(C)COC(=O)C(N)C(F)(F)F	CC(C)COC(=[OH+])C(N)C(F)(F)F	848
hydroxymethyl	NC(C(=O)OCCO)C(F)(F)F	NC(C(=[OH+])OCCO)C(F)(F)F	849
tert-butyl	CC(C)(C)COC(=O)C(N)C(F)(F)F	CC(C)(C)COC(=[OH+])C(N)C(F)(F)F	851
phenyl	NC(C(=O)OCc1ccccc1)C(F)(F)F	NC(C(=[OH+])OCc1ccccc1)C(F)(F)F	853
benzyl	NC(C(=O)OCCc1ccccc1)C(F)(F)F	NC(C(=[OH+])OCCc1ccccc1)C(F)(F)F	859